Enthalpies of homolysis of CN(C)C1CCC(CO)CC1 (calculated, gas phase, 298.15 K, from a machine-learned potential, ±0.02 eV)

bond: radicals formed | enthalpy of homolysis (eV)
C-N: methyl radical, [CH3] + C[N]C1CCC(CO)CC1 | 3.308
C-N: C[N]C + OCC1CC[CH]CC1 | 3.356
C-C: CN(C)C1CC[CH]CC1 + [CH2]O | 3.726
C-O: [CH2]C1CCC(N(C)C)CC1 + hydroxyl radical, [OH] | 4.084
C-H: [CH2]N(C)C1CCC(CO)CC1 + hydrogen atom, [H] | 3.944
C-H: CN(C)[C]1CCC(CO)CC1 + hydrogen atom, [H] | 3.984
C-H: CN(C)C1[CH]CC(CO)CC1 + hydrogen atom, [H] | 4.284
C-H: CN(C)C1C[CH]C(CO)CC1 + hydrogen atom, [H] | 4.291
C-H: CN(C)C1CC[C](CO)CC1 + hydrogen atom, [H] | 4.217
C-H: CN(C)C1CCC([CH]O)CC1 + hydrogen atom, [H] | 4.132
O-H: CN(C)C1CCC(C[O])CC1 + hydrogen atom, [H] | 4.524